## Calculated bond strengths (isolated molecules, 298.15 K, from a machine-learned potential, ±1.9 kJ/mol)

### COC(CS)OC

bond,radicals formed,bond dissociation enthalpy (kJ/mol)
C-S,[CH2]C(OC)OC + [SH] (sulfanyl radical),317.5
C-C,CO[CH]OC + [CH2]S,346.3
C-O,[CH3] (methyl radical) + COC([O])CS,348.3
C-O,C[O] (methoxy radical) + CO[CH]CS,364.3
S-H,COC(C[S])OC + [H] (hydrogen atom),368.3
C-H,CO[C](CS)OC + [H] (hydrogen atom),395.8
C-H,COC([CH]S)OC + [H] (hydrogen atom),397.1
C-H,[CH2]OC(CS)OC + [H] (hydrogen atom),403.1

### NCC1CNCOC1

bond,radicals formed,bond dissociation enthalpy (kJ/mol)
C-C,[CH2]N + [CH]1CNCOC1,346.8
C-N,[NH2] (amino radical) + [CH2]C1CNCOC1,354.3
C-H,N[CH]C1CNCOC1 + [H] (hydrogen atom),377.8
C-H,NCC1CN[CH]OC1 + [H] (hydrogen atom),395.1
C-H,NCC1[CH]OCNC1 + [H] (hydrogen atom),396.4
C-H,NCC1[CH]NCOC1 + [H] (hydrogen atom),397.0
N-H,NCC1C[N]COC1 + [H] (hydrogen atom),411.0
N-H,[NH]CC1CNCOC1 + [H] (hydrogen atom),415.3
C-H,NC[C]1CNCOC1 + [H] (hydrogen atom),415.9

### N#CC1C=C1C(F)(F)F

bond,radicals formed,bond dissociation enthalpy (kJ/mol)
C-H,N#C[C]1C=C1C(F)(F)F + [H] (hydrogen atom),411.2
C-C,N#CC1[C]=C1 + F[C](F)F,434.7
C-F,N#CC1C=C1[C](F)F + [F] (fluorine atom),472.2
C-H,N#CC1[C]=C1C(F)(F)F + [H] (hydrogen atom),475.4
C-C,[C]#N + FC(F)(F)C1=C[CH]1,502.6